Reaction enthalpies from bond strengths (computed, gas phase, 298.15 K, bond dissociation enthalpies in kJ/mol, ±2 kJ/mol):

N#Cc1nc(C=O)co1 + Cl -> O=Cc1coc(Cl)n1 + C#N: ΔH 41 kJ/mol
  broken: C-C in N#Cc1nc(C=O)co1 554, Cl-H in Cl 431
  formed: C-Cl in O=Cc1coc(Cl)n1 416, C-H in C#N 528